# Bond lengths and angles, computed (isolated molecules, atoms numbered as in the SMILES, hydrogens last)

## FC(F)[C@]1(CCC[C@@H]2CCC[C@@H]3COC[C@H]23)CCCNC1

bond	length (Å)
F1-C2	1.366
C2-F3	1.366
C2-C4	1.520
C4-C5	1.540
C5-C6	1.530
C6-C7	1.524
C7-C8	1.529
C8-C9	1.528
C9-C10	1.524
C10-C11	1.522
C11-C12	1.527
C12-C13	1.518
C13-O14	1.427
O14-C15	1.430
C15-C16	1.532
C4-C17	1.538
C17-C18	1.528
C18-C19	1.518
C19-N20	1.457
N20-C21	1.455
C21-C4	1.538
C16-C8	1.530
C16-C12	1.534

angle	value (degrees)
F1-C2-F3	106.5
F1-C2-C4	111.5
F3-C2-C4	110.3
C2-C4-C5	111.9
C2-C4-C17	110.3
C2-C4-C21	107.1
C5-C4-C17	112.5
C5-C4-C21	106.9
C17-C4-C21	107.9
C4-C5-C6	120.0
C5-C6-C7	116.3
C6-C7-C8	113.2
C7-C8-C9	112.5
C7-C8-C16	110.6

## O=[N+]([O-])c1ccc(CCOC(F)(F)F)cc1

bond	length (Å)
O1=N2	1.222
N2-O3	1.222
N2-C4	1.468
C4:C5	1.386
C5:C6	1.388
C6:C7	1.395
C7-C8	1.504
C8-C9	1.515
C9-O10	1.438
O10-C11	1.338
C11-F12	1.339
C11-F13	1.338
C11-F14	1.319
C7:C15	1.395
C15:C16	1.388
C16:C4	1.385

angle	value (degrees)
O1-N2-O3	124.8
O1-N2-C4	117.6
O3-N2-C4	117.6
N2-C4-C5	118.9
N2-C4-C16	118.8
C5-C4-C16	122.3
C4-C5-C6	118.5
C5-C6-C7	120.9
C6-C7-C8	120.7
C6-C7-C15	119.1
C8-C7-C15	120.3
C7-C8-C9	112.4
C8-C9-O10	106.9
C9-O10-C11	115.1

## CN(CCl)C(=O)CF

bond	length (Å)
C1-N2	1.456
N2-C3	1.416
C3-Cl4	1.821
N2-C5	1.373
C5=O6	1.214
C5-C7	1.520
C7-F8	1.386

angle	value (degrees)
C1-N2-C3	116.9
C1-N2-C5	116.9
C3-N2-C5	121.6
N2-C3-Cl4	112.4
N2-C5-O6	122.4
N2-C5-C7	118.1
O6-C5-C7	119.5
C5-C7-F8	112.3

## CC(=O)Nc1nnc(CCCO)o1

bond	length (Å)
C1-C2	1.496
C2=O3	1.209
C2-N4	1.397
N4-C5	1.365
C5:N6	1.290
N6:N7	1.409
N7:C8	1.285
C8-C9	1.481
C9-C10	1.532
C10-C11	1.521
C11-O12	1.418
C8:O13	1.367
O13:C5	1.352

angle	value (degrees)
C1-C2-O3	124.4
C1-C2-N4	117.7
O3-C2-N4	117.9
C2-N4-C5	129.1
N4-C5-N6	130.9
N4-C5-O13	115.0
N6-C5-O13	114.0
C5-N6-N7	104.8
N6-N7-C8	106.9
N7-C8-C9	128.9
N7-C8-O13	112.4
C9-C8-O13	118.6
C8-C9-C10	112.8
C9-C10-C11	113.8